**Calculated geometry and vibrations (gas phase, Å, at the energy minimum)**

**NNc1cccc(CS[C@@H]2CC[C@@H]3SCNC[C@@H]32)c1, C14H21N3S2**

Frequencies (harmonic, cm-1): 17, 26, 35, 77, 91, 112, 124, 141, 160, 166, 202, 239, 272, 289, 312, 340, 352, 364, 366, 389, 441, 449, 455, 510, 531, 553, 590, 611, 622, 665, 684, 707, 733, 772, 781, 784, 797, 807, 846, 870, 885, 888, 910, 914, 926, 945, 966, 978, 983, 1002, 1013, 1026, 1032, 1064, 1091, 1104, 1138, 1153, 1157, 1169, 1175, 1187, 1205, 1209, 1237, 1258, 1260, 1269, 1275, 1300, 1307, 1309, 1322, 1327, 1328, 1334, 1346, 1353, 1367, 1376, 1409, 1459, 1472, 1473, 1482, 1496, 1500, 1512, 1517, 1542, 1642, 1657, 1694, 3037, 3039, 3050, 3054, 3055, 3057, 3063, 3070, 3095, 3100, 3107, 3122, 3124, 3172, 3179, 3189, 3199, 3448, 3515, 3562, 3600
Zero-point energy: 214.5 kcal/mol
Entropy at 298.15 K (vibrations below 60 cm^-1 counted as 60): 573.8 J/(mol K)
Rotational constants (GHz): 0.571, 0.151, 0.151

40
NNc1cccc(CS[C@@H]2CC[C@@H]3SCNC[C@@H]32)c1
H 0.27 -0.66 2.75
C -2.92 0.83 0.28
H -3.13 0.42 1.26
C 3.86 -2.94 1.25
S 0.80 1.50 0.99
H -4.59 -0.14 -0.66
C -1.83 1.68 0.09
H 4.53 -1.44 0.07
S 2.64 -3.68 0.10
H -0.71 2.83 -1.31
C -1.57 2.20 -1.18
H -0.41 3.32 -3.68
N -1.39 3.55 -3.71
H 4.75 -3.54 1.14
C -0.04 -1.09 1.80
C 1.82 -0.98 0.22
C 2.99 -0.69 1.17
H -0.16 -0.30 -0.22
H -1.30 1.55 2.16
H 2.66 -0.79 2.21
C 0.53 -2.51 1.60
C -3.74 0.51 -0.80
H -0.24 -3.28 1.55
C -0.93 2.00 1.24
H -2.95 2.39 -4.13
C -2.40 1.89 -2.25
C 1.34 -2.44 0.30
H 3.49 -3.04 2.27
H 1.19 -2.77 2.44
N 4.15 -1.55 1.00
H 2.12 -0.73 -0.80
H 3.31 0.34 1.05
C -3.49 1.04 -2.06
H 0.67 -2.61 -0.55
N -2.14 2.37 -3.54
H -4.13 0.79 -2.90
H -1.13 -1.08 1.77
H -1.58 4.20 -2.96
C 0.53 -0.26 0.63
H -0.87 3.08 1.40

**NNc1cccc(CS[C@@H]2CC[C@H]3SCNC[C@@H]32)c1, C14H21N3S2**

Frequencies (harmonic, cm-1): 15, 15, 32, 44, 78, 92, 107, 133, 168, 191, 203, 242, 276, 297, 313, 334, 343, 347, 360, 375, 448, 456, 461, 500, 532, 546, 578, 624, 651, 670, 673, 707, 736, 743, 768, 790, 793, 797, 845, 873, 882, 886, 906, 914, 924, 931, 972, 975, 982, 986, 1011, 1032, 1054, 1071, 1108, 1123, 1136, 1166, 1168, 1170, 1174, 1187, 1191, 1210, 1231, 1248, 1259, 1267, 1292, 1301, 1305, 1316, 1321, 1325, 1327, 1339, 1344, 1352, 1354, 1379, 1404, 1448, 1469, 1472, 1485, 1487, 1504, 1509, 1520, 1542, 1640, 1658, 1694, 2995, 3032, 3042, 3048, 3056, 3056, 3062, 3074, 3094, 3100, 3108, 3122, 3128, 3160, 3176, 3191, 3207, 3450, 3520, 3566, 3601
Zero-point energy: 214.3 kcal/mol
Entropy at 298.15 K (vibrations below 60 cm^-1 counted as 60): 579.5 J/(mol K)
Rotational constants (GHz): 0.620, 0.150, 0.135

40
NNc1cccc(CS[C@@H]2CC[C@H]3SCNC[C@@H]32)c1
H -3.70 2.63 -2.16
H 2.54 -0.20 3.56
H -0.19 -2.58 -0.49
H 1.35 1.40 2.28
N 0.69 -4.08 0.66
H 1.56 2.54 0.40
C 0.54 -0.19 1.00
H 1.01 -0.88 4.09
H -0.15 0.69 2.85
C 0.80 0.46 2.38
N -2.15 1.24 -3.86
H -4.09 1.33 -4.19
N -3.25 1.75 -4.57
H 0.25 1.10 -2.81
H 2.72 -4.17 1.03
C 1.78 -4.36 1.55
C 1.37 1.97 -0.51
H -0.42 0.11 0.58
H 1.76 -5.40 1.86
S 1.82 -3.38 3.11
C 0.58 -1.69 1.33
H -1.37 1.08 -4.48
C -2.68 2.51 -1.84
H 1.56 -2.52 -0.40
C 0.66 -2.69 0.19
H -0.33 -1.90 1.91
H -0.64 3.26 0.77
C -2.26 3.02 -0.62
C -0.45 1.65 -2.20
H 2.69 -1.68 1.71
H 2.09 2.30 -1.26
C -0.04 2.17 -0.98
C 1.76 -1.78 2.28
S 1.80 0.23 -0.23
C 1.59 -0.59 3.21
C -1.77 1.82 -2.65
H -3.32 2.75 -4.44
H -0.19 -4.30 1.12
H -2.97 3.55 0.00
C -0.95 2.86 -0.18

**C#CCNC(=S)Nc1ccc(OC)cc1, C11H12N2OS**

Frequencies (harmonic, cm-1): 22, 33, 46, 52, 87, 118, 134, 183, 222, 236, 263, 283, 315, 340, 393, 421, 436, 478, 482, 499, 525, 559, 598, 636, 642, 652, 680, 726, 780, 825, 832, 859, 879, 956, 969, 977, 1004, 1030, 1080, 1124, 1168, 1183, 1188, 1213, 1228, 1255, 1260, 1286, 1321, 1336, 1345, 1409, 1453, 1480, 1507, 1507, 1517, 1523, 1557, 1564, 1630, 1664, 2184, 3024, 3051, 3091, 3094, 3163, 3191, 3192, 3211, 3224, 3463, 3601, 3628
Zero-point energy: 133.1 kcal/mol
Entropy at 298.15 K (vibrations below 60 cm^-1 counted as 60): 521.9 J/(mol K)
Rotational constants (GHz): 0.814, 0.278, 0.220

27
C#CCNC(=S)Nc1ccc(OC)cc1
H 1.51 0.94 4.80
C -1.86 0.13 -0.37
C 0.32 -0.03 -1.41
C 1.98 1.01 3.86
N 1.58 0.55 -1.74
C 2.55 0.93 -0.86
S 4.03 1.46 -1.41
C 3.19 1.19 1.48
H -1.46 -2.89 -1.85
H 1.90 0.49 -2.69
H -5.14 -1.78 0.31
O -3.32 -1.81 -0.54
H -3.91 -0.85 1.20
H -4.61 -0.20 -0.30
C -1.21 -1.89 -1.53
C -4.29 -1.11 0.21
H 1.36 0.44 0.72
C 2.53 1.09 2.79
C -0.63 0.70 -0.69
C -2.15 -1.16 -0.79
H -2.57 0.71 0.19
H 0.76 -1.89 -2.37
C 0.02 -1.33 -1.82
H -0.41 1.71 -0.40
H 4.04 0.52 1.44
N 2.23 0.86 0.44
H 3.57 2.20 1.32

**O=C(F)CCO, C3H5FO2**

Frequencies (harmonic, cm-1): 69, 153, 240, 354, 462, 496, 560, 649, 826, 892, 980, 1077, 1108, 1143, 1224, 1265, 1398, 1408, 1431, 1453, 1514, 1878, 3039, 3062, 3110, 3120, 3823
Zero-point energy: 52.5 kcal/mol
Entropy at 298.15 K (vibrations below 60 cm^-1 counted as 60): 330.5 J/(mol K)
Rotational constants (GHz): 7.571, 2.350, 1.965

11
O=C(F)CCO
O 1.14 -1.34 0.49
C -0.31 0.60 0.36
H 0.68 -1.79 -0.22
H -0.69 0.42 1.37
O -1.05 -0.88 -1.39
H 1.46 0.24 -0.81
C -1.26 -0.02 -0.61
H -0.33 1.68 0.21
F -2.49 0.52 -0.50
H 1.76 0.52 0.91
C 1.09 0.04 0.20